**Torsional profiles (computed, isolated molecules, the rest relaxed at each angle, atoms numbered as in the SMILES, hydrogens last, ±0.4 kJ/mol)**

**COc1ccc([C@@H]2CO2)cc1**

{"c5_c6_c7_c8_angle_degrees": 0, "torsional_energy_kj_per_mol": 6.9}
{"c5_c6_c7_c8_angle_degrees": 60, "torsional_energy_kj_per_mol": 0.9}
{"c5_c6_c7_c8_angle_degrees": 120, "torsional_energy_kj_per_mol": 8.8}
{"c5_c6_c7_c8_angle_degrees": 180, "torsional_energy_kj_per_mol": 7.2}
{"c5_c6_c7_c8_angle_degrees": 240, "torsional_energy_kj_per_mol": 0.5}
{"c5_c6_c7_c8_angle_degrees": 300, "torsional_energy_kj_per_mol": 8.7}

**N/C=C/c1ccccc1**

{"c2_c3_c4_c5_angle_degrees": 0, "torsional_energy_kj_per_mol": 0.4}
{"c2_c3_c4_c5_angle_degrees": 60, "torsional_energy_kj_per_mol": 8.1}
{"c2_c3_c4_c5_angle_degrees": 120, "torsional_energy_kj_per_mol": 8.0}
{"c2_c3_c4_c5_angle_degrees": 180, "torsional_energy_kj_per_mol": 0.4}
{"c2_c3_c4_c5_angle_degrees": 240, "torsional_energy_kj_per_mol": 8.0}
{"c2_c3_c4_c5_angle_degrees": 300, "torsional_energy_kj_per_mol": 8.1}

**CO[C@@H]1CC[C@@H]1[Si](C)(C)C**

{"c5_c6_si7_c8_angle_degrees": 0, "torsional_energy_kj_per_mol": 9.7}
{"c5_c6_si7_c8_angle_degrees": 60, "torsional_energy_kj_per_mol": 2.0}
{"c5_c6_si7_c8_angle_degrees": 120, "torsional_energy_kj_per_mol": 10.3}
{"c5_c6_si7_c8_angle_degrees": 180, "torsional_energy_kj_per_mol": 1.7}
{"c5_c6_si7_c8_angle_degrees": 240, "torsional_energy_kj_per_mol": 10.5}
{"c5_c6_si7_c8_angle_degrees": 300, "torsional_energy_kj_per_mol": 2.3}